Conformers, computed (gas phase, atoms numbered as in the SMILES, hydrogens last, machine-learned potential, ±0.4 kJ/mol)

**O=C(O)/N=C/C=C/c1ccccc1**

conformer: shape | energy above the lowest (kJ/mol)
1: O1-C2-O3-H14 180°; O1-C2-N4-C5 0°; N4-C5-C6-C7 -180°; C6-C7-C8-C9 -179° | 0.0
2: O1-C2-O3-H14 1°; O1-C2-N4-C5 -27°; N4-C5-C6-C7 179°; C6-C7-C8-C9 -178° | 0.2
3: O1-C2-O3-H14 1°; O1-C2-N4-C5 -24°; N4-C5-C6-C7 4°; C6-C7-C8-C9 5° | 10.4

**O=C(O)/N=C/C=C\c1ccccc1**

1: O1-C2-O3-H14 -1°; O1-C2-N4-C5 28°; N4-C5-C6-C7 -175°; C6-C7-C8-C9 41° | 0.0
2: O1-C2-O3-H14 0°; O1-C2-N4-C5 -8°; N4-C5-C6-C7 174°; C6-C7-C8-C9 142° | 0.2
3: O1-C2-O3-H14 180°; O1-C2-N4-C5 0°; N4-C5-C6-C7 -180°; C6-C7-C8-C9 90° | 8.0

**O=C(O)/N=C\C=C\c1ccccc1**

1: O1-C2-O3-H14 1°; O1-C2-N4-C5 76°; N4-C5-C6-C7 177°; C6-C7-C8-C9 168° | 0.0
2: O1-C2-O3-H14 175°; O1-C2-N4-C5 49°; N4-C5-C6-C7 177°; C6-C7-C8-C9 173° | 4.0
3: O1-C2-O3-H14 0°; O1-C2-N4-C5 95°; N4-C5-C6-C7 -33°; C6-C7-C8-C9 171° | 14.2

**O=C(O)/N=C/C=C/c1cccs1**

1: O1-C2-O3-H13 -180°; O1-C2-N4-C5 0°; N4-C5-C6-C7 -180°; C6-C7-C8-C9 180° | 0.0
2: O1-C2-O3-H13 1°; O1-C2-N4-C5 -26°; N4-C5-C6-C7 179°; C6-C7-C8-C9 180° | 0.5
3: O1-C2-O3-H13 0°; O1-C2-N4-C5 0°; N4-C5-C6-C7 -180°; C6-C7-C8-C9 -179° | 0.9
4: O1-C2-O3-H13 180°; O1-C2-N4-C5 1°; N4-C5-C6-C7 180°; C6-C7-C8-C9 0° | 4.4

**O=C(O)/N=C/C=C\c1cccs1**

1: O1-C2-O3-H13 1°; O1-C2-N4-C5 -34°; N4-C5-C6-C7 -171°; C6-C7-C8-C9 31° | 0.0
2: O1-C2-O3-H13 -178°; O1-C2-N4-C5 -11°; N4-C5-C6-C7 -172°; C6-C7-C8-C9 31° | 0.5
3: O1-C2-O3-H13 0°; O1-C2-N4-C5 7°; N4-C5-C6-C7 -172°; C6-C7-C8-C9 33° | 1.8

**O=C(O)/N=C\C=C/c1cccs1**

1: O1-C2-O3-H13 1°; O1-C2-N4-C5 81°; N4-C5-C6-C7 172°; C6-C7-C8-C9 173° | 0.0
2: O1-C2-O3-H13 1°; O1-C2-N4-C5 82°; N4-C5-C6-C7 -173°; C6-C7-C8-C9 35° | 1.3
3: O1-C2-O3-H13 174°; O1-C2-N4-C5 45°; N4-C5-C6-C7 -170°; C6-C7-C8-C9 33° | 6.4
4: O1-C2-O3-H13 173°; O1-C2-N4-C5 54°; N4-C5-C6-C7 168°; C6-C7-C8-C9 -34° | 7.6